Relaxed molecules, computed positions (Å). Atoms in the order of the SMILES, hydrogens last

**O=C(O)CCC(=O)[C@@H]1CO1**

18
O=C(O)CCC(=O)[C@@H]1CO1
O 0.322 1.215 1.485
C -0.880 1.130 1.461
O -1.658 1.538 2.478
C -1.688 0.580 0.319
C -0.783 0.065 -0.782
C -0.024 -1.164 -0.335
O -0.466 -1.933 0.491
C 1.310 -1.428 -0.951
C 2.335 -0.379 -0.883
O 1.657 -0.662 -2.104
H -1.063 1.869 3.162
H -2.321 -0.215 0.710
H -2.346 1.370 -0.040
H -1.372 -0.232 -1.653
H -0.091 0.830 -1.125
H 1.614 -2.466 -0.962
H 3.374 -0.679 -0.855
H 2.083 0.564 -0.415

Bonds of each atom but hydrogen, with their lengths:
O1: C2 1.205
C2: O1 1.205, O3 1.344, C4 1.503
O3: C2 1.344, H11 0.965
C4: C2 1.503, C5 1.515, H12 1.089, H13 1.089
C5: C4 1.515, C6 1.512, H14 1.093, H15 1.087
C6: C5 1.512, O7 1.212, C8 1.493
O7: C6 1.212
C8: C6 1.493, C9 1.468, O10 1.427, H16 1.082
C9: C8 1.468, O10 1.425, H17 1.082, H18 1.082
O10: C8 1.427, C9 1.425

Double bonds: O1=C2, C6=O7

**N#C[C@@](O)(Cl)CCN**

15
N#C[C@@](O)(Cl)CCN
N 1.555 -3.326 -0.052
C 0.843 -2.428 0.095
C -0.004 -1.232 0.257
O -1.054 -1.314 -0.613
Cl -0.590 -1.295 1.997
C 0.838 0.035 0.087
C 0.041 1.315 0.286
N -1.056 1.393 -0.691
H -1.370 -0.392 -0.743
H 1.254 -0.001 -0.923
H 1.668 0.002 0.792
H -0.399 1.312 1.281
H 0.722 2.167 0.227
H -0.708 1.684 -1.596
H -1.740 2.079 -0.404

Bonds of each atom but hydrogen, with their lengths:
N1: C2 1.155
C2: N1 1.155, C3 1.474
C3: C2 1.474, O4 1.366, Cl5 1.837, C6 1.531
O4: C3 1.366, H9 0.983
Cl5: C3 1.837
C6: C3 1.531, C7 1.521, H10 1.093, H11 1.090
C7: C6 1.521, N8 1.471, H12 1.088, H13 1.092
N8: C7 1.471, H14 1.012, H15 1.010

Triple bond: N1#C2

**CC(=O)O[C@@H]1C(=O)NC(=O)[C@H]1OC(F)(F)F**

22
CC(=O)O[C@@H]1C(=O)NC(=O)[C@H]1OC(F)(F)F
C -2.674 -0.450 -1.926
C -1.384 0.045 -1.361
O -0.364 0.252 -1.966
O -1.481 0.243 -0.022
C -0.325 0.781 0.584
C 0.150 2.087 -0.058
O -0.535 2.972 -0.485
N 1.531 2.077 0.017
C 2.078 0.884 0.453
O 3.237 0.665 0.659
C 0.916 -0.103 0.606
O 1.040 -0.814 1.828
C 1.085 -2.154 1.709
F 1.174 -2.667 2.918
F 2.121 -2.568 0.985
F -0.016 -2.638 1.120
H -2.963 -1.370 -1.422
H -3.451 0.289 -1.745
H -2.557 -0.621 -2.990
H -0.614 1.001 1.611
H 2.096 2.863 -0.265
H 0.936 -0.773 -0.251

Bonds of each atom but hydrogen, with their lengths:
C1: C2 1.493, H17 1.088, H18 1.087, H19 1.084
C2: C1 1.493, O3 1.204, O4 1.357
O3: C2 1.204
O4: C2 1.357, C5 1.412
C5: O4 1.412, C6 1.531, C11 1.524, H20 1.089
C6: C5 1.531, O7 1.198, N8 1.383
O7: C6 1.198
N8: C6 1.383, C9 1.383, H21 1.008
C9: N8 1.383, O10 1.197, C11 1.532
O10: C9 1.197
C11: C5 1.524, C9 1.532, O12 1.419, H22 1.088
O12: C11 1.419, C13 1.346
C13: O12 1.346, F14 1.316, F15 1.330, F16 1.339
F14: C13 1.316
F15: C13 1.330
F16: C13 1.339

Double bonds: C2=O3, C6=O7, C9=O10